## Pair of linked rings of single atoms of Ca and F, Ca12F12, calculated

Start (Å):
F (4.94, -0.06, -0.05); Ca (4.00, 2.38, -0.01); F (2.34, 4.01, -0.00); Ca (-0.06, 4.73, 0.03); F (-2.49, 4.30, 0.07); Ca (-4.16, 2.29, 0.03); F (-4.69, -0.12, -0.02); Ca (-4.17, -2.32, -0.06); F (-2.49, -4.24, -0.08); Ca (0.11, -4.67, 0.02); F (2.27, -4.11, 0.07); Ca (3.96, -2.27, 0.04); F (9.90, 0.08, 0.03); Ca (9.01, -0.03, 2.43); F (7.28, 0.11, 3.93); Ca (5.01, 0.01, 4.78); F (2.50, -0.13, 4.23); Ca (0.83, -0.04, 2.28); F (0.36, -0.11, 0.05); Ca (0.91, 0.00, -2.27); F (2.37, -0.07, -4.28); Ca (5.01, 0.02, -4.75); F (7.36, -0.01, -3.99); Ca (8.98, 0.19, -2.36)

Relaxed: Ca12F12
Energy released: 16.0 eV, ±2%

Relaxed positions (Å):
F 6.33 -1.25 -0.05
Ca 3.98 2.24 0.08
F 2.70 3.92 -0.37
Ca 0.64 3.37 -0.29
F -1.49 3.36 0.05
Ca -2.21 1.38 -0.41
F -3.44 -0.40 -0.54
Ca -1.96 -1.84 0.08
F -1.14 -3.83 -0.04
Ca 1.00 -3.49 -0.09
F 3.13 -3.57 -0.10
Ca 4.10 -1.64 -0.04
F 8.37 0.50 0.42
Ca 6.88 -0.12 1.85
F 6.04 -0.04 3.84
Ca 3.92 0.10 3.48
F 1.78 0.05 3.58
Ca 0.80 0.01 1.66
F -1.42 0.05 1.24
Ca 0.96 -0.05 -2.23
F 2.24 0.44 -3.91
Ca 4.29 0.38 -3.35
F 6.41 -0.03 -3.35
Ca 7.14 0.41 -1.36

Heated to 2200 K, 1.5 ps at each temperature: Ca10F11 and Ca2F


## Spiral of single atoms of N, N28

Start (Å):
N (-1.31, -0.05, 0.07); N (-1.01, -1.28, -0.03); N (0.21, -1.95, -0.03); N (1.25, -1.56, 0.03); N (2.21, -0.74, 0.08); N (2.38, 0.59, 0.02); N (2.17, 1.68, -0.09); N (1.19, 2.43, 0.04); N (-0.11, 3.00, -0.07); N (-1.17, 2.98, -0.04); N (-2.31, 2.30, 0.03); N (-3.24, 1.45, 0.02); N (-3.59, 0.30, 0.01); N (-3.66, -0.90, -0.00); N (-3.26, -2.09, 0.05); N (-2.50, -3.10, -0.06); N (-1.39, -3.87, -0.08); N (-0.21, -4.24, 0.01); N (1.12, -4.35, -0.05); N (2.27, -3.89, -0.01); N (3.29, -3.13, -0.10); N (4.09, -2.25, 0.10); N (4.72, -1.01, -0.04); N (4.80, 0.09, -0.06); N (4.76, 1.53, -0.06); N (4.34, 2.62, 0.02); N (3.63, 3.65, -0.05); N (2.85, 4.64, 0.02)

Relaxed: 2 N6, 2 N3 and 5 N2
Energy released: 5221 kJ/mol, ±2%

Heated to 2200 K, 1.5 ps at each temperature: 14 N2 (nitrogen)